Reaction energies (calculated, gas phase, 298.15 K, machine-learned potential, ±3 kJ/mol):

reaction,reaction enthalpy (kJ/mol),Gibbs energy of reaction (kJ/mol),log10 K
CC(S)C1CCCC1 + ClCl (chlorine) ⇌ CC(S)C1CCC(Cl)C1 + Cl (hydrogen chloride),-134.7,-130.7,22.9
CC(S)C1CCCC1 + C (methane) ⇌ CC (ethane) + SCC1CCCC1,18.7,13.5,-2.4
CC(S)C1CCCC1 + ClCl (chlorine) ⇌ SC(CCl)C1CCCC1 + Cl (hydrogen chloride),-120.4,-115.8,20.3